Interaction energies of COCO[SiH3] and C, Si···C, calculated (isolated molecules, molecules kept rigid in the shapes that they have in contact, zero with the same shapes far apart, machine-learned potential, ±0.1 kcal/mol)

distance (Å)  energy (kcal/mol)
3.91          -0.8
4.11          -1.3
4.31          -1.4
4.51          -1.3
4.71          -1.2
5.01          -0.9
5.31          -0.7
5.81          -0.4
6.31          -0.2
7.31          -0.1
8.31          0.0
10.31         0.0